Conformers, computed (isolated molecules, atoms numbered as in the SMILES, hydrogens last, from a machine-learned potential, ±0.4 kJ/mol)

N#CCCO[SiH2]c1cccs1

| conformer | shape | ΔE (kJ/mol) |
| --- | --- | --- |
| 1 | C2-C3-C4-O5 63°; C3-C4-O5-Si6 -145°; C4-O5-Si6-C7 46°; O5-Si6-C7-C8 54° | 0.0 |
| 2 | C2-C3-C4-O5 -67°; C3-C4-O5-Si6 96°; C4-O5-Si6-C7 24°; O5-Si6-C7-C8 -97° | 0.6 |
| 3 | C2-C3-C4-O5 -179°; C3-C4-O5-Si6 -171°; C4-O5-Si6-C7 55°; O5-Si6-C7-C8 -113° | 2.2 |
| 4 | C2-C3-C4-O5 64°; C3-C4-O5-Si6 -152°; C4-O5-Si6-C7 48°; O5-Si6-C7-C8 -118° | 2.7 |
| 5 | C2-C3-C4-O5 65°; C3-C4-O5-Si6 -177°; C4-O5-Si6-C7 -54°; O5-Si6-C7-C8 116° | 4.0 |

N#CCO[SiH2]Br

| conformer | shape | ΔE (kJ/mol) |
| --- | --- | --- |
| 1 | C2-C3-O4-Si5 65°; C3-O4-Si5-Br6 54° | 0.0 |
| 2 | C2-C3-O4-Si5 179°; C3-O4-Si5-Br6 57° | 3.2 |
| 3 | C2-C3-O4-Si5 -180°; C3-O4-Si5-Br6 -179° | 15.1 |

N#CCO[SiH2]C1CC1

| conformer | shape | ΔE (kJ/mol) |
| --- | --- | --- |
| 1 | C2-C3-O4-Si5 60°; C3-O4-Si5-C6 44°; O4-Si5-C6-C7 -152° | 0.0 |
| 2 | C2-C3-O4-Si5 -82°; C3-O4-Si5-C6 60°; O4-Si5-C6-C7 -85° | 0.1 |
| 3 | C2-C3-O4-Si5 -70°; C3-O4-Si5-C6 78°; O4-Si5-C6-C7 79° | 2.2 |
| 4 | C2-C3-O4-Si5 -76°; C3-O4-Si5-C6 -168°; O4-Si5-C6-C7 -154° | 3.8 |
| 5 | C2-C3-O4-Si5 79°; C3-O4-Si5-C6 -179°; O4-Si5-C6-C7 -81° | 4.9 |

N#CCO[SiH2]Cc1ccccc1

| conformer | shape | ΔE (kJ/mol) |
| --- | --- | --- |
| 1 | C2-C3-O4-Si5 -85°; C3-O4-Si5-C6 -86°; O4-Si5-C6-C7 51°; Si5-C6-C7-C8 -95° | 0.0 |
| 2 | C2-C3-O4-Si5 76°; C3-O4-Si5-C6 -83°; O4-Si5-C6-C7 -61°; Si5-C6-C7-C8 -81° | 1.7 |
| 3 | C2-C3-O4-Si5 70°; C3-O4-Si5-C6 -84°; O4-Si5-C6-C7 -179°; Si5-C6-C7-C8 -91° | 1.9 |
| 4 | C2-C3-O4-Si5 -79°; C3-O4-Si5-C6 -174°; O4-Si5-C6-C7 179°; Si5-C6-C7-C8 -87° | 4.5 |
| 5 | C2-C3-O4-Si5 77°; C3-O4-Si5-C6 161°; O4-Si5-C6-C7 -62°; Si5-C6-C7-C8 84° | 4.5 |

N#CCO[SiH2]N

| conformer | shape | ΔE (kJ/mol) |
| --- | --- | --- |
| 1 | C2-C3-O4-Si5 63°; C3-O4-Si5-N6 -79°; O4-Si5-N6-H11 -74° | 0.0 |
| 2 | C2-C3-O4-Si5 -67°; C3-O4-Si5-N6 -50°; O4-Si5-N6-H11 111° | 1.2 |
| 3 | C2-C3-O4-Si5 167°; C3-O4-Si5-N6 -54°; O4-Si5-N6-H11 120° | 4.1 |
| 4 | C2-C3-O4-Si5 74°; C3-O4-Si5-N6 163°; O4-Si5-N6-H11 86° | 5.4 |
| 5 | C2-C3-O4-Si5 -180°; C3-O4-Si5-N6 180°; O4-Si5-N6-H11 75° | 7.7 |

N#CC[SiH2]OCC=O

| conformer | shape | ΔE (kJ/mol) |
| --- | --- | --- |
| 1 | C2-C3-Si4-O5 -63°; C3-Si4-O5-C6 48°; Si4-O5-C6-C7 -85°; O5-C6-C7-O8 4° | 0.0 |
| 2 | C2-C3-Si4-O5 -171°; C3-Si4-O5-C6 -108°; Si4-O5-C6-C7 54°; O5-C6-C7-O8 -7° | 1.1 |
| 3 | C2-C3-Si4-O5 -49°; C3-Si4-O5-C6 -96°; Si4-O5-C6-C7 38°; O5-C6-C7-O8 -7° | 2.1 |
| 4 | C2-C3-Si4-O5 58°; C3-Si4-O5-C6 -81°; Si4-O5-C6-C7 -160°; O5-C6-C7-O8 177° | 9.2 |